Computed bond dissociation enthalpy by substituent (gas phase, 298.15 K, from a machine-learned potential, ±0.018 eV):

substituent,molecule,product,bond dissociation enthalpy (eV)
bromo,OCC(Br)CCl,[OH] + [CH2]C(Br)CCl,4.058
4-methoxyphenyl,COc1ccc(C(CO)CCl)cc1,[CH2]C(CCl)c1ccc(OC)cc1 + [OH],4.105
methyl,CC(CO)CCl,[CH2]C(C)CCl + [OH],4.119
cyclobutyl,OCC(CCl)C1CCC1,[OH] + [CH2]C(CCl)C1CCC1,4.122
H,OCCCCl,[OH] + [CH2]CCCl,4.123
amino,NC(CO)CCl,[CH2]C(N)CCl + [OH],4.170